## Conformers (computed, gas phase, atoms numbered as in the SMILES, hydrogens last, ±0.1 kcal/mol)

### OCC[C@H]1C[C@H]2C[C@H](S)[C@@H](OCc3ccncn3)C[C@@H]12

conformer: shape | relative energy (kcal/mol)
- 1: H21-O1-C2-C3 -180°; O1-C2-C3-C4 62°; C2-C3-C4-C5 65°; C7-C8-S9-H33 -176°; C8-C10-O11-C12 -155° | 0.00
- 2: H21-O1-C2-C3 -176°; O1-C2-C3-C4 -63°; C2-C3-C4-C5 75°; C7-C8-S9-H33 -177°; C8-C10-O11-C12 -154° | 0.49
- 3: H21-O1-C2-C3 -61°; O1-C2-C3-C4 -177°; C2-C3-C4-C5 -175°; C7-C8-S9-H33 -176°; C8-C10-O11-C12 -158°; C5 on C6 axial; S9 on C8 equatorial; O11 on C10 equatorial; C4 on C20 axial | 0.50
- 4: H21-O1-C2-C3 -62°; O1-C2-C3-C4 -178°; C2-C3-C4-C5 67°; C7-C8-S9-H33 173°; C8-C10-O11-C12 -115° | 1.97
- 5: H21-O1-C2-C3 -63°; O1-C2-C3-C4 -176°; C2-C3-C4-C5 68°; C7-C8-S9-H33 -30°; C8-C10-O11-C12 -146° | 2.30

### OCC[C@H]1C[C@H]2C[C@@H](S)[C@H](OCc3ccncn3)C[C@H]12

- 1: H21-O1-C2-C3 175°; O1-C2-C3-C4 64°; C2-C3-C4-C5 -179°; C7-C8-S9-H33 180°; C8-C10-O11-C12 155°; C5 on C6 equatorial; S9 on C8 equatorial; O11 on C10 equatorial; C4 on C20 equatorial | 0.00
- 2: H21-O1-C2-C3 -178°; O1-C2-C3-C4 -62°; C2-C3-C4-C5 75°; C7-C8-S9-H33 -172°; C8-C10-O11-C12 174°; C5 on C6 equatorial; S9 on C8 equatorial; O11 on C10 equatorial; C4 on C20 equatorial | 0.99
- 3: H21-O1-C2-C3 -175°; O1-C2-C3-C4 -75°; C2-C3-C4-C5 -66°; C7-C8-S9-H33 179°; C8-C10-O11-C12 157°; C5 on C6 equatorial; S9 on C8 equatorial; O11 on C10 equatorial; C4 on C20 equatorial | 1.47
- 4: H21-O1-C2-C3 62°; O1-C2-C3-C4 177°; C2-C3-C4-C5 -171°; C7-C8-S9-H33 -176°; C8-C10-O11-C12 138°; C5 on C6 equatorial; S9 on C8 equatorial; O11 on C10 equatorial; C4 on C20 equatorial | 2.28

### OCC[C@H]1C[C@H]2C[C@H]3NC[C@H]3N[C@@H]12

- 1: H14-O1-C2-C3 -28°; O1-C2-C3-C4 78°; C2-C3-C4-C5 -172°; hydrogen bond O1-H···N12 1.93 Å | 0.00
- 2: H14-O1-C2-C3 23°; O1-C2-C3-C4 -67°; C2-C3-C4-C5 -23°; hydrogen bond O1-H···N12 1.85 Å | 0.68
- 3: H14-O1-C2-C3 -178°; O1-C2-C3-C4 64°; C2-C3-C4-C5 179°; hydrogen bond N12-H···O1 2.24 Å | 1.85
- 4: H14-O1-C2-C3 32°; O1-C2-C3-C4 -69°; C2-C3-C4-C5 -23°; hydrogen bond O1-H···N12 1.89 Å | 2.00
- 5: H14-O1-C2-C3 63°; O1-C2-C3-C4 -82°; C2-C3-C4-C5 -66°; hydrogen bond O1-H···N12 1.91 Å | 2.43

### OCC[C@H]1C[C@H]2C[C@@H]3NC[C@H]3N[C@H]12

- 1: H14-O1-C2-C3 -71°; O1-C2-C3-C4 71°; C2-C3-C4-C5 -163°; hydrogen bond O1-H···N12 2.07 Å | 0.00
- 2: H14-O1-C2-C3 -176°; O1-C2-C3-C4 69°; C2-C3-C4-C5 -169° | 2.69
- 3: H14-O1-C2-C3 -175°; O1-C2-C3-C4 -180°; C2-C3-C4-C5 -168° | 3.23
- 4: H14-O1-C2-C3 64°; O1-C2-C3-C4 62°; C2-C3-C4-C5 71° | 3.44
- 5: H14-O1-C2-C3 180°; O1-C2-C3-C4 -180°; C2-C3-C4-C5 69° | 3.84

### OCC[C@H]1C[C@H]2C[C@@H]3NC[C@@H]3N[C@@H]12

- 1: H14-O1-C2-C3 -28°; O1-C2-C3-C4 78°; C2-C3-C4-C5 -171°; hydrogen bond O1-H···N12 1.93 Å | 0.00
- 2: H14-O1-C2-C3 -177°; O1-C2-C3-C4 65°; C2-C3-C4-C5 180°; hydrogen bond N12-H···O1 2.23 Å | 0.74
- 3: H14-O1-C2-C3 83°; O1-C2-C3-C4 75°; C2-C3-C4-C5 -177°; hydrogen bond N12-H···O1 2.23 Å | 2.05
- 4: H14-O1-C2-C3 -28°; O1-C2-C3-C4 78°; C2-C3-C4-C5 -172°; hydrogen bond O1-H···N12 1.93 Å | 2.38
- 5: H14-O1-C2-C3 60°; O1-C2-C3-C4 179°; C2-C3-C4-C5 68° | 2.74

### OCC[C@H]1C[C@@H]2C[C@H]3NC[C@H]3N[C@H]12

- 1: H14-O1-C2-C3 174°; O1-C2-C3-C4 63°; C2-C3-C4-C5 -178° | 0.00
- 2: H14-O1-C2-C3 78°; O1-C2-C3-C4 -46°; C2-C3-C4-C5 -155°; hydrogen bond O1-H···N12 2.07 Å | 0.04
- 3: H14-O1-C2-C3 179°; O1-C2-C3-C4 63°; C2-C3-C4-C5 68° | 1.14
- 4: H14-O1-C2-C3 -179°; O1-C2-C3-C4 63°; C2-C3-C4-C5 69° | 1.28
- 5: H14-O1-C2-C3 -63°; O1-C2-C3-C4 -179°; C2-C3-C4-C5 -172° | 1.52